## Geometry and vibrations (computed, gas phase, Å, at the energy minimum)

### CC(C)c1cccc(S)c1/C=N/O, C10H13NOS

Harmonic vibrations (cm^-1): 39, 62, 84, 130, 147, 176, 181, 223, 245, 258, 268, 298, 313, 368, 383, 418, 428, 437, 535, 538, 583, 598, 705, 755, 802, 808, 884, 917, 931, 935, 943, 966, 976, 981, 994, 1067, 1117, 1142, 1158, 1187, 1218, 1221, 1281, 1285, 1305, 1344, 1377, 1399, 1420, 1431, 1480, 1490, 1493, 1502, 1514, 1518, 1611, 1633, 1679, 2701, 3028, 3036, 3087, 3102, 3113, 3115, 3118, 3126, 3185, 3197, 3208, 3839
Zero-point energy: 5.705 eV
Entropy at 298.15 K (vibrations below 60 cm^-1 counted as 60): 484.1 J/(mol K)
Rotational constants (GHz): 0.802, 0.620, 0.378

26
CC(C)c1cccc(S)c1/C=N/O C10H13NOS
N 0.9318 -1.7420 1.5641
S -3.0045 -1.0721 2.2474
H 2.1797 -2.8286 2.4205
H -4.0617 0.2902 0.0426
H -2.2361 -2.1654 2.3054
C 0.0008 -0.9121 1.8363
O 1.5212 -2.2111 2.7469
C -2.3983 0.9958 -1.1275
C -1.0179 1.0143 -1.2572
H 1.4361 2.6102 -0.1914
C -0.1852 0.3955 -0.3224
C -2.9867 0.3387 -0.0564
H 1.7862 0.2000 0.4325
C 1.7632 -0.5665 -1.5521
C -0.7794 -0.2650 0.7682
H 2.8450 -0.5274 -1.6847
H 1.4574 2.1464 -1.8940
H -3.0185 1.4823 -1.8669
H 1.4878 -1.5728 -1.2421
C -2.1816 -0.2877 0.8877
C 1.7934 1.8611 -0.8972
H 1.2959 -0.3612 -2.5167
C 1.3163 0.4618 -0.5132
H -0.2515 -0.6982 2.8730
H -0.5762 1.5258 -2.1006
H 2.8829 1.8879 -0.9023

### CC(C)c1cccc2c(F)ccc([Si](C)(C)C)c12, C16H21FSi

Harmonic vibrations (cm^-1): 28, 44, 70, 86, 102, 111, 144, 152, 163, 172, 210, 212, 234, 238, 249, 258, 282, 288, 293, 322, 325, 348, 374, 423, 475, 484, 520, 541, 577, 593, 625, 650, 680, 689, 692, 695, 704, 769, 772, 788, 790, 830, 841, 845, 860, 864, 868, 918, 931, 937, 954, 965, 977, 992, 1066, 1100, 1114, 1146, 1160, 1179, 1213, 1223, 1273, 1278, 1289, 1291, 1301, 1322, 1327, 1350, 1379, 1397, 1411, 1421, 1448, 1460, 1462, 1465, 1469, 1475, 1480, 1489, 1492, 1500, 1511, 1520, 1546, 1612, 1648, 1663, 3024, 3026, 3028, 3028, 3033, 3099, 3101, 3102, 3103, 3104, 3113, 3114, 3119, 3129, 3138, 3175, 3190, 3200, 3207, 3217, 3220
Zero-point energy: 8.859 eV
Entropy at 298.15 K (vibrations below 60 cm^-1 counted as 60): 588.1 J/(mol K)
Rotational constants (GHz): 0.478, 0.357, 0.236

39
CC(C)c1cccc2c(F)ccc([Si](C)(C)C)c12 C16H21FSi
C 1.4063 2.0347 1.1342
H -3.2324 1.1759 -0.2191
H -0.9296 1.1461 0.6778
C 2.4447 2.2561 -1.6426
H -1.3669 2.6457 -0.6950
H 2.1239 0.0294 -2.5671
H -3.3555 -0.5663 0.0558
H -2.2142 0.0589 -1.1382
H 2.6217 -2.3522 -2.9220
H -0.7135 2.3618 -2.3046
H -2.6438 1.7036 2.2077
F 1.8491 -4.2325 -1.3347
C -1.5941 0.3296 0.9300
C 0.1860 -3.5928 0.7260
C 1.9752 -2.0391 -2.1162
C 0.8270 -0.2292 -0.8904
H -3.0525 0.0267 2.5205
H 1.4448 3.1163 1.2789
C -0.8057 -0.9609 0.9415
H 2.6172 3.3004 -1.3724
H 2.2732 2.2270 -2.7193
C 1.4985 -2.9403 -1.2219
C -2.6627 0.2473 -0.1633
C -2.2309 0.6966 2.2666
C 0.2157 -1.2256 -0.0354
C -0.6914 -3.2726 1.7227
H 0.7242 1.6193 1.8735
H -1.5052 0.6712 3.0794
Si 0.9747 1.6479 -0.6492
H -1.9610 -1.7555 2.5384
C 1.6544 -0.6838 -1.9055
C 0.6303 -2.5882 -0.1646
H 0.5516 -4.6005 0.6014
H -1.0271 -4.0241 2.4230
H -0.1301 3.7170 -1.3462
H 3.3573 1.7017 -1.4242
H 2.4015 1.6392 1.3467
C -0.4580 2.6764 -1.2910
C -1.2026 -1.9652 1.7985

### CC(C)c1cccc2nnc(B(O)OC(=O)Nc3cnno3)nc12, C13H13BN6O4

Harmonic vibrations (cm^-1): 10, 25, 53, 61, 76, 84, 100, 109, 112, 132, 168, 189, 200, 218, 240, 260, 268, 292, 308, 331, 338, 340, 377, 426, 462, 477, 487, 499, 512, 535, 547, 584, 591, 627, 670, 676, 703, 715, 720, 734, 762, 787, 794, 800, 824, 855, 865, 893, 929, 934, 943, 963, 979, 997, 1004, 1028, 1044, 1067, 1088, 1110, 1118, 1143, 1156, 1175, 1201, 1211, 1234, 1270, 1284, 1309, 1329, 1351, 1373, 1377, 1392, 1400, 1419, 1435, 1448, 1459, 1486, 1493, 1506, 1507, 1512, 1526, 1549, 1570, 1613, 1639, 1648, 1820, 3031, 3036, 3039, 3108, 3111, 3135, 3140, 3177, 3199, 3217, 3334, 3648, 3762
Zero-point energy: 7.427 eV
Entropy at 298.15 K (vibrations below 60 cm^-1 counted as 60): 627.7 J/(mol K)
Rotational constants (GHz): 0.373, 0.184, 0.133

37
CC(C)c1cccc2nnc(B(O)OC(=O)Nc3cnno3)nc12 C13H13BN6O4
H 1.4854 1.9115 1.9103
H 2.8041 0.3710 0.5167
H 1.3923 -0.6617 0.2765
O -1.1574 -1.4075 -2.7794
H 0.2000 1.8827 3.7036
H 0.2250 1.4201 -0.8161
C 1.8641 0.0420 0.9600
H 0.2323 0.2694 -3.6445
N 4.0169 1.0093 -3.2247
C 2.1189 -0.1046 -2.9350
C 0.7065 2.0418 -0.0650
N -3.2335 -1.6219 0.3314
C -1.2941 -0.0067 1.3397
C -2.1341 -1.2247 -0.3816
O 2.5679 0.9874 -3.5278
C -0.3063 0.8397 1.9323
H 0.0720 2.9074 0.1254
N -1.1723 -0.4403 0.0635
C -2.4298 -0.4051 2.0884
H -3.8902 -2.4544 -1.6497
C -2.6167 0.0342 3.4188
N -3.3821 -1.2165 1.5542
C 3.1347 -0.7542 -2.3025
C -0.5319 1.2430 3.2272
B -2.1611 -1.7190 -1.8796
H -3.4977 -0.2929 3.9509
O -3.2423 -2.3444 -2.3573
C -1.6741 0.8530 3.9713
H 2.0900 -0.4795 1.8902
C 0.9605 1.2489 1.2172
H 3.1358 -1.6550 -1.7250
N 0.7763 -0.3475 -3.0669
H -1.7868 1.2081 4.9856
H 1.6548 2.3985 -0.4683
N 4.2556 0.0025 -2.5349
C 0.1413 -1.3748 -2.4184
O 0.6760 -2.1597 -1.6864